**Geometry (computed, gas phase, Å, at the energy minimum)**

23
C8H11BO3
O 2.1752 -3.2279 3.2926
H 3.2062 -1.0443 3.8820
H -0.8641 -2.2720 -0.3728
H 3.0024 -0.4350 2.2245
H -1.7536 4.0133 -3.2047
C 0.4943 -1.1852 0.8907
H 0.2189 1.3447 -0.0478
H 0.4963 -3.2404 1.3943
H -0.4972 3.1114 -1.3588
C -0.5008 1.1200 -0.8267
C 1.8765 -2.2050 2.7033
C -0.9206 -0.2609 -0.9496
C -0.9282 2.1429 -1.5998
H 1.7261 -0.1820 3.4109
C 2.4946 -0.8803 3.0797
H -1.6465 -0.4807 -1.7187
C -0.4724 -1.2802 -0.1802
O -2.2271 3.2382 -3.5043
C 0.8943 -2.2549 1.6040
O -2.5804 0.9639 -3.1560
H -3.1638 1.1203 -3.9021
B -1.9408 2.1086 -2.7855
H 0.9109 -0.2144 1.1249
SMILES: CC(=O)/C=C/C=C\C=C/B(O)O

23
C8H11BO3
C 1.4589 -0.9040 0.8868
C 3.0595 1.0244 -2.0125
H 2.2340 2.2774 -3.5126
C 2.8376 0.1727 -0.8281
H -1.0766 -0.0227 0.2336
B -3.5333 -0.3947 1.2916
O -4.7119 -0.6657 1.9309
C 0.2822 -1.1741 1.4960
O -3.5750 0.4172 0.1985
H 0.7544 0.3929 -0.7140
C -2.1597 -0.9627 1.7498
H -4.6112 -1.2398 2.6891
H 1.3590 2.3401 -1.9671
H -4.4682 0.7106 0.0085
H 2.3610 -1.3462 1.2924
H 1.1640 0.9458 -3.0235
H 3.7347 -0.2693 -0.4116
O 4.1891 1.1772 -2.4411
H -2.0889 -1.6139 2.6180
C 1.8775 1.6910 -2.6724
C -1.0157 -0.6712 1.0992
C 1.6328 -0.0628 -0.2760
H 0.2960 -1.8222 2.3646
SMILES: CC(=O)/C=C/C=C\C=C\B(O)O

17
C4H8FNO2S
C 1.0713 1.1305 -1.4080
O 3.1924 0.3566 -0.1189
H -3.0388 -0.8504 -0.0751
H 1.6015 0.6473 1.9145
H 1.2050 2.1107 -0.9587
H -0.5885 -1.2920 -0.3243
N -0.1466 -0.3308 1.5456
H -2.6998 0.0519 1.4302
H 0.0181 0.8883 -1.5163
O 1.5965 -1.3740 -0.9302
H 1.5887 1.0767 -2.3640
C 0.9867 0.1005 1.2035
S 1.8512 -0.0732 -0.3819
F -2.0307 0.8764 -0.2748
C -2.2992 -0.2682 0.4709
H -1.2810 -1.9936 1.1427
C -1.0268 -1.0569 0.6448
SMILES: CS(=O)(=O)/C=N\CCF

28
C11H14N2O
C 1.0672 -3.2814 -0.5378
H -1.5176 0.6987 -1.5008
H -0.2074 1.8539 -1.2494
C -0.0079 2.5133 2.0362
C -1.1053 1.5301 1.6580
O -0.2149 3.4179 2.8243
C 1.2848 -3.2819 -1.9101
H 0.3377 -0.0980 -2.5824
C -0.6186 0.1104 1.3955
H 1.3237 1.5762 0.7729
H 0.4148 -2.1832 1.1744
H 1.9331 2.9700 1.6392
H -1.7798 2.9759 0.1474
H 1.6575 -4.1654 -2.4070
C -1.7423 1.9010 0.3082
H 0.1842 -0.1862 2.0706
N 1.1866 2.3380 1.4166
C 0.5820 -2.1512 0.1083
H -2.7629 1.5219 0.2866
H -1.8298 1.5720 2.4664
C 1.0116 -2.1261 -2.6327
N -0.1409 0.1697 0.0202
H -1.4445 -0.6035 1.5112
H 1.2692 -4.1710 0.0424
C -0.8929 1.1738 -0.7403
H 1.1733 -2.1051 -3.7015
C 0.5305 -0.9875 -2.0008
C 0.3086 -0.9822 -0.6156
SMILES: NC(=O)[C@H]1CCN(c2ccccc2)C1